Calculated proton affinities of C#CC(Br)CO (gas phase, 298.15 K, ±0.018 eV)

| ion formed | atom | proton affinity (eV) |
| --- | --- | --- |
| C#CC(Br)C[OH2+] | O | 7.973 |